Computed bonds broken and formed (isolated molecules, 298.15 K, bond dissociation enthalpies in kcal/mol, machine-learned potential, ±0.5 kcal/mol)

CC(C)(C)CSCF + [H][H] -> F + CSCC(C)(C)C; broken F-C in CC(C)(C)CSCF 104.6, H-H in [H][H] 104.1; formed F-H in F 136.3, C-H in CSCC(C)(C)C 93.2; ΔH 208.7 - 229.5 = -20.8 kcal/mol